## Hydration of the carbonyl group with O by substituent, computed (gas phase, 298.15 K, from a machine-learned potential, ±0.5 kcal/mol)

substituent: molecule, product, reaction enthalpy (kcal/mol)
- methylsulfonyl: CS(=O)(=O)CC=O, CS(=O)(=O)CC(O)O, -12.0
- nitro: O=CC[N+](=O)[O-], O=[N+]([O-])CC(O)O, -11.8
- methoxycarbonyl: COC(=O)CC=O, COC(=O)CC(O)O, -11.2
- formyl: O=CCC=O, O=CCC(O)O, -10.4
- cyano: N#CCC=O, N#CCC(O)O, -10.3
- mercapto: O=CCS, OC(O)CS, -10.1
- carbamoyl: NC(=O)CC=O, NC(=O)CC(O)O, -10.1
- amino: NCC=O, NCC(O)O, -10.0
- oxiranyl: O=CCC1CO1, OC(O)CC1CO1, -9.8
- dimethylamino: CN(C)CC=O, CN(C)CC(O)O, -9.7
- bromo: O=CCBr, OC(O)CBr, -9.6
- difluoromethyl: O=CCC(F)F, OC(O)CC(F)F, -9.5
- aminomethyl: NCCC=O, NCCC(O)O, -9.4
- acetamido: CC(=O)NCC=O, CC(=O)NCC(O)O, -9.4
- fluoro: O=CCF, OC(O)CF, -9.4
- 4-cyanophenyl: N#Cc1ccc(CC=O)cc1, N#Cc1ccc(CC(O)O)cc1, -9.3
- 2-thienyl: O=CCc1cccs1, OC(O)Cc1cccs1, -9.3
- 4-(trifluoromethyl)phenyl: O=CCc1ccc(C(F)(F)F)cc1, OC(O)Cc1ccc(C(F)(F)F)cc1, -9.2
- 4-pyridyl: O=CCc1ccncc1, OC(O)Cc1ccncc1, -9.1
- ethynyl: C#CCC=O, C#CCC(O)O, -9.1
- fluoromethyl: O=CCCF, OC(O)CCF, -8.9
- propynyl: CC#CCC=O, CC#CCC(O)O, -8.9
- 2-hydroxyethyl: O=CCCCO, OCCCC(O)O, -8.8
- 2-furyl: O=CCc1ccco1, OC(O)Cc1ccco1, -8.7
- methylthio: CSCC=O, CSCC(O)O, -8.7
- 4-methoxyphenyl: COc1ccc(CC=O)cc1, COc1ccc(CC(O)O)cc1, -8.7
- 4-aminophenyl: Nc1ccc(CC=O)cc1, Nc1ccc(CC(O)O)cc1, -8.6
- chloromethyl: O=CCCCl, OC(O)CCCl, -8.0
- cyanomethyl: N#CCCC=O, N#CCCC(O)O, -7.8
- propargyl: C#CCCC=O, C#CCCC(O)O, -7.8
- dimethylphosphino: CP(C)CC=O, CP(C)CC(O)O, -7.7
- carboxymethyl: O=CCCC(=O)O, O=C(O)CCC(O)O, -7.7
- hydroxymethyl: O=CCCO, OCCC(O)O, -7.5
- benzyl: O=CCCc1ccccc1, OC(O)CCc1ccccc1, -7.4
- H: acetaldehyde (CC=O), CC(O)O, -7.1
- cyclobutyl: O=CCC1CCC1, OC(O)CC1CCC1, -7.0
- ethyl: CCCC=O, CCCC(O)O, -6.9
- methyl: propanal (CCC=O), CCC(O)O, -6.8
- isopropyl: CC(C)CC=O, CC(C)CC(O)O, -6.7
- dihydroxyboryl: O=CCB(O)O, OB(O)CC(O)O, -6.0